# Vibrations (computed, gas phase, harmonic)

## C[C@H](c1ccccc1)c1cnc(N[C@@H]2CCC[C@H](N(C)C)C2)s1, C19H27N3S

Harmonic vibrations (cm^-1): 13, 22, 25, 35, 49, 51, 65, 111, 116, 145, 163, 188, 196, 229, 238, 256, 269, 275, 294, 299, 334, 344, 374, 384, 397, 410, 429, 446, 466, 467, 515, 524, 533, 551, 577, 583, 626, 630, 639, 710, 722, 752, 777, 795, 801, 827, 857, 859, 871, 891, 899, 929, 944, 959, 979, 985, 988, 1005, 1019, 1048, 1050, 1064, 1064, 1078, 1079, 1099, 1105, 1109, 1110, 1131, 1148, 1161, 1170, 1172, 1175, 1197, 1200, 1222, 1238, 1253, 1263, 1279, 1288, 1292, 1296, 1312, 1321, 1338, 1342, 1346, 1348, 1374, 1383, 1384, 1392, 1399, 1408, 1414, 1442, 1473, 1485, 1488, 1492, 1496, 1499, 1502, 1506, 1507, 1509, 1514, 1521, 1527, 1531, 1569, 1594, 1633, 1652, 2877, 2932, 2940, 3006, 3015, 3022, 3025, 3030, 3039, 3067, 3082, 3087, 3090, 3094, 3102, 3116, 3119, 3126, 3143, 3147, 3167, 3170, 3184, 3194, 3206, 3224, 3591
Zero-point energy: 11.817 eV
Entropy at 298.15 K (vibrations below 60 cm^-1 counted as 60): 655.0 J/(mol K)
Rotational constants (GHz): 0.442, 0.102, 0.094

## C=C(/C=C\O)c1ccco1, C8H8O2

Harmonic vibrations (cm^-1): 53, 68, 153, 189, 218, 295, 397, 457, 533, 557, 606, 628, 675, 749, 757, 785, 805, 832, 883, 899, 913, 930, 960, 964, 1031, 1081, 1108, 1126, 1200, 1238, 1254, 1332, 1372, 1421, 1431, 1465, 1531, 1604, 1661, 1698, 3156, 3194, 3222, 3254, 3261, 3272, 3292, 3741
Zero-point energy: 3.859 eV
Entropy at 298.15 K (vibrations below 60 cm^-1 counted as 60): 391.6 J/(mol K)
Rotational constants (GHz): 3.471, 0.775, 0.675

## N#CCC(=O)/C=C\[C@H](O)CN, C7H10N2O2

Harmonic vibrations (cm^-1): 23, 47, 74, 121, 127, 171, 194, 260, 296, 316, 351, 362, 434, 478, 497, 544, 578, 635, 734, 767, 832, 855, 941, 948, 973, 985, 1020, 1061, 1088, 1134, 1156, 1179, 1234, 1242, 1300, 1303, 1328, 1352, 1394, 1422, 1457, 1472, 1500, 1658, 1667, 1745, 2300, 3024, 3047, 3060, 3101, 3138, 3167, 3191, 3517, 3607, 3726
Zero-point energy: 4.596 eV
Entropy at 298.15 K (vibrations below 60 cm^-1 counted as 60): 450.6 J/(mol K)
Rotational constants (GHz): 2.518, 0.488, 0.457

## C#C[C@H](NO)[C@H]1CCCCS1, C8H13NOS

Harmonic vibrations (cm^-1): 62, 83, 118, 136, 158, 203, 243, 263, 312, 351, 367, 391, 395, 453, 495, 520, 644, 663, 673, 697, 722, 824, 845, 894, 897, 913, 977, 999, 1004, 1042, 1062, 1090, 1106, 1124, 1177, 1198, 1244, 1260, 1294, 1306, 1320, 1333, 1354, 1380, 1391, 1393, 1398, 1470, 1483, 1490, 1500, 1521, 2174, 3016, 3019, 3028, 3031, 3035, 3040, 3075, 3081, 3096, 3105, 3462, 3513, 3798
Zero-point energy: 5.500 eV
Entropy at 298.15 K (vibrations below 60 cm^-1 counted as 60): 441.5 J/(mol K)
Rotational constants (GHz): 1.396, 0.726, 0.553

## COCCc1cc(CN)ccc1O, C10H15NO2

Harmonic vibrations (cm^-1): 33, 42, 71, 115, 136, 138, 184, 226, 247, 272, 302, 326, 346, 392, 444, 484, 497, 547, 570, 628, 648, 724, 750, 778, 835, 852, 860, 914, 924, 964, 1000, 1007, 1035, 1066, 1090, 1139, 1163, 1170, 1180, 1187, 1202, 1239, 1254, 1275, 1279, 1299, 1306, 1344, 1374, 1412, 1419, 1428, 1474, 1481, 1486, 1500, 1512, 1518, 1527, 1543, 1639, 1653, 1670, 2993, 2994, 3010, 3032, 3047, 3050, 3073, 3096, 3148, 3171, 3172, 3203, 3498, 3588, 3635
Zero-point energy: 6.561 eV
Entropy at 298.15 K (vibrations below 60 cm^-1 counted as 60): 477.5 J/(mol K)
Rotational constants (GHz): 1.508, 0.427, 0.367